Calculated bonds broken and formed (gas phase, 298.15 K, bond dissociation enthalpies in kJ/mol, machine-learned potential, ±2 kJ/mol):

CSN1CC(Cl)CC1=O + CCl -> C + O=C1CC(Cl)CN1SCCl
Broken: H-C in CSN1CC(Cl)CC1=O 401.3, C-Cl in CCl 349.7
Formed: H-C in C 438.0, C-Cl in O=C1CC(Cl)CN1SCCl 326.2
ΔH = 751.0 - 764.2 = -13.2 kJ/mol

C#Cc1coc(C#C)n1 + O -> C#CO + C#Cc1ncco1
Broken: C-C in C#Cc1coc(C#C)n1 605.2, O-H in O 496.4
Formed: C-O in C#CO 512.3, C-H in C#Cc1ncco1 498.8
ΔH = 1101.6 - 1011.1 = 90.5 kJ/mol